One bond to hydrogen stretched or pressed: calculated positions (Å) and forces (kJ/mol/Å, ±0.9); atoms in the order of the SMILES, hydrogens last

molecule                          bond     relaxed length (Å)  length (Å)  force on H, away from its neighbour (kJ/mol/Å)  energy above the relaxed shape (kJ/mol)
C=C/C=C/C=C\C=C\S(C)(=O)=O        C1–H14   1.079               1.187       -271.9                                          16.2
C#CCCC(=O)O/N=C\Oc1ccccc1         C12–H23  1.080               1.295       -408.2                                          53.6
C=C[C@@H](OC(=O)COC(C)=O)C(F)F    C3–H18   1.089               1.002       358.7                                           14.3
C[S@@](=O)[C@H]1C[C@@H]1/C=C/C#N  C1–H11   1.087               0.999       373.0                                           15.1

C=C/C=C/C=C\C=C\S(C)(=O)=O

Positions:
C1 1.240 5.236 0.457
C2 0.722 4.001 0.420
C3 1.527 2.800 0.341
C4 1.007 1.556 0.298
C5 1.834 0.376 0.221
C6 1.405 -0.906 0.167
C7 0.018 -1.311 0.166
C8 -0.376 -2.591 0.124
S9 -2.079 -2.990 0.196
C10 -2.420 -3.636 -1.413
O11 -2.238 -4.062 1.134
O12 -2.824 -1.774 0.347
H13 2.310 5.393 0.429
H14 0.545 6.196 0.522
H15 -0.354 3.867 0.450
H16 2.604 2.926 0.316
H17 -0.070 1.442 0.325
H18 2.904 0.549 0.211
H19 2.144 -1.697 0.119
H20 -0.758 -0.557 0.213
H21 0.302 -3.434 0.100
H22 -1.790 -4.504 -1.587
H23 -2.244 -2.860 -2.152
H24 -3.468 -3.927 -1.401

Forces:
C1 -149.0 203.3 13.6
C2 -11.5 4.5 0.4
C3 -2.2 1.7 0.4
C4 0.5 0.7 0.0
C5 1.6 3.3 0.4
C6 -0.3 -3.7 -0.3
C7 0.9 -1.7 0.4
C8 -2.7 1.9 -0.1
S9 3.8 0.8 -2.0
C10 1.0 0.5 -0.3
O11 -1.0 -0.4 1.3
O12 -0.3 -0.5 0.3
H13 -3.2 8.1 0.5
H14 159.5 -219.7 -14.7
H15 3.7 0.0 -0.2
H16 1.6 0.0 -0.2
H17 0.7 1.0 -0.1
H18 -0.4 -0.3 -0.1
H19 -0.8 1.5 0.2
H20 -1.1 0.4 -0.1
H21 0.7 -0.9 -0.2
H22 -0.7 0.8 0.1
H23 -0.5 -0.5 0.5
H24 -0.2 -0.5 0.1

C#CCCC(=O)O/N=C\Oc1ccccc1

Positions:
C1 3.721 -0.002 -4.001
C2 2.807 0.675 -3.603
C3 1.721 1.497 -3.074
C4 1.859 1.720 -1.570
C5 1.620 0.447 -0.801
O6 0.895 -0.448 -1.139
O7 2.318 0.479 0.361
N8 2.190 -0.705 1.147
C9 1.040 -0.781 1.685
O10 0.077 0.146 1.589
C11 -1.223 -0.323 1.741
C12 -2.068 0.387 2.579
C13 -3.383 -0.039 2.716
C14 -3.835 -1.159 2.027
C15 -2.971 -1.852 1.186
C16 -1.653 -1.432 1.030
H17 4.519 -0.603 -4.358
H18 1.719 2.461 -3.581
H19 0.768 1.011 -3.278
H20 1.106 2.433 -1.231
H21 2.836 2.122 -1.314
H22 0.839 -1.654 2.295
H23 -1.616 1.423 3.212
H24 -4.053 0.503 3.368
H25 -4.858 -1.488 2.138
H26 -3.322 -2.714 0.637
H27 -0.977 -1.928 0.346

Forces:
C1 -2.4 2.0 0.7
C2 3.1 -1.9 -1.1
C3 -2.2 -2.3 -0.3
C4 2.3 -0.4 1.4
C5 -0.8 -1.7 -0.9
O6 0.2 0.4 -0.3
O7 0.9 1.8 -0.4
N8 0.8 0.7 -0.7
C9 -3.5 -2.5 2.0
O10 0.3 -1.8 -1.9
C11 20.5 23.5 11.1
C12 123.7 292.2 180.8
C13 -0.6 21.0 16.7
C14 3.4 -6.0 -6.3
C15 0.1 -0.5 -0.9
C16 -9.3 -3.0 0.5
H17 -0.1 -0.1 0.1
H18 0.0 1.2 -0.5
H19 1.0 0.7 0.2
H20 -0.6 0.8 0.5
H21 -1.1 -0.1 -0.3
H22 0.5 0.7 -0.4
H23 -139.7 -326.7 -201.0
H24 0.2 -1.4 -1.6
H25 1.9 2.0 1.2
H26 0.0 0.4 0.4
H27 1.2 1.2 0.7

C=C[C@@H](OC(=O)COC(C)=O)C(F)F

Positions:
C1 -0.656 -3.229 2.719
C2 0.054 -2.139 2.444
C3 0.203 -1.616 1.057
O4 -0.187 -0.229 1.066
C5 -0.592 0.267 -0.115
O6 -0.659 -0.358 -1.136
C7 -0.976 1.721 0.051
O8 -1.137 2.346 -1.208
C9 0.022 2.485 -1.896
C10 -0.224 3.069 -3.250
O11 1.087 2.161 -1.442
C12 1.636 -1.678 0.549
F13 1.985 -2.977 0.391
F14 2.478 -1.136 1.462
H15 -0.736 -3.604 3.728
H16 -1.171 -3.775 1.940
H17 0.574 -1.595 3.221
H18 -0.372 -2.120 0.409
H19 -1.941 1.779 0.548
H20 -0.221 2.220 0.653
H21 0.725 3.282 -3.727
H22 -0.785 2.351 -3.845
H23 -0.823 3.973 -3.165
H24 1.768 -1.156 -0.397

Forces:
C1 -1.4 0.1 -0.3
C2 6.0 4.9 6.0
C3 199.3 167.9 214.7
O4 0.3 9.9 2.7
C5 -0.4 1.4 4.9
O6 0.6 -3.5 -2.0
C7 1.1 -2.0 -1.5
O8 0.4 0.9 0.5
C9 -0.5 -0.3 0.3
C10 -0.1 0.9 0.9
O11 0.3 0.3 -0.7
C12 3.5 5.7 6.3
F13 -1.1 -1.4 -0.9
F14 1.5 -0.1 -0.7
H15 0.0 -0.1 -0.9
H16 -0.2 -1.3 -0.3
H17 -0.7 -1.1 0.2
H18 -207.8 -180.2 -230.2
H19 -1.1 0.3 0.9
H20 -0.3 0.0 -0.2
H21 0.0 0.5 -0.5
H22 -0.3 -0.6 -0.1
H23 0.6 -1.1 -0.1
H24 0.3 -1.0 1.0

C[S@@](=O)[C@H]1C[C@@H]1/C=C/C#N

Positions:
C1 -1.591 2.010 0.929
S2 -2.226 0.346 1.147
O3 -2.934 -0.007 -0.108
C4 -0.638 -0.477 1.059
C5 -0.626 -1.848 0.477
C6 -0.056 -0.697 -0.317
C7 1.393 -0.571 -0.488
C8 1.967 -0.027 -1.568
C9 3.385 0.086 -1.689
N10 4.535 0.185 -1.795
H11 -2.380 2.622 0.910
H12 -1.051 2.055 -0.014
H13 -0.943 2.259 1.768
H14 0.027 -0.245 1.882
H15 -1.568 -2.235 0.118
H16 0.059 -2.566 0.902
H17 -0.681 -0.358 -1.133
H18 2.023 -0.941 0.314
H19 1.376 0.349 -2.392

Forces:
C1 281.9 -216.8 5.6
S2 5.0 -2.9 0.4
O3 -1.4 0.5 -0.8
C4 0.3 -1.8 3.1
C5 0.0 0.0 1.3
C6 0.9 2.2 -2.4
C7 -3.3 -1.9 4.3
C8 1.6 2.0 -3.0
C9 8.0 0.4 -0.5
N10 -6.9 -0.7 0.6
H11 -294.8 228.5 -6.2
H12 5.2 -4.2 1.3
H13 4.3 -3.8 -1.4
H14 -0.8 -0.1 -1.4
H15 -0.5 0.1 -0.7
H16 0.9 -1.0 0.5
H17 -0.1 -0.1 -0.2
H18 0.6 -0.1 -0.1
H19 -0.6 -0.1 -0.3